Computed weakest bonds of unstable molecules (gas phase, 298.15 K, from a machine-learned potential, ±2 kJ/mol):

molecule	weakest bond	bond dissociation enthalpy (kJ/mol)
O=[N+]([O-])Nc1ccc(-c2ccccc2)o1	N-N	83.9
COC(=O)Cc1cccc(O[N+](=O)[O-])c1	N-O	73.6
CC(=O)N1CCN([N+](=O)[O-])CC1	N-N	198.2
O=C(O)c1ccc(C(=O)OO)o1	O-O	192.0
CSCOO	O-O	183.3
COC1CC(=O)N([N+](=O)[O-])C1	N-N	193.4